Conformers, calculated (gas phase, atoms numbered as in the SMILES, hydrogens last, ±0.004 eV):

C#C[C@H]1C[C@@H](C(C)(C)C)CO1:

| conformer | shape | relative energy (eV) |
| --- | --- | --- |
| 1 | C4-C5-C6-C7 63° | 0.000 |
| 2 | C4-C5-C6-C7 179° | 0.017 |

C=C[C@@H]1C=C[C@H](c2ccc(C)cc2)C=C1:

| conformer | shape | relative energy (eV) |
| --- | --- | --- |
| 1 | C1-C2-C3-C4 -118°; C5-C6-C7-C8 -62° | 0.000 |
| 2 | C1-C2-C3-C4 10°; C5-C6-C7-C8 -65° | 0.010 |